## Conformers of O/C(=C\Br)CC1CCC1 (calculated, gas phase, atoms numbered as in the SMILES, hydrogens last, machine-learned potential, ±0.4 kJ/mol)

conformer,shape,ΔE (kJ/mol)
1,H10-O1-C2-C3 0°; O1-C2-C5-C6 -66°; C2-C5-C6-C7 -68°,0.00
2,H10-O1-C2-C3 0°; O1-C2-C5-C6 67°; C2-C5-C6-C7 -71°,2.23
3,H10-O1-C2-C3 0°; O1-C2-C5-C6 177°; C2-C5-C6-C7 -71°,2.55
4,H10-O1-C2-C3 1°; O1-C2-C5-C6 -78°; C2-C5-C6-C7 53°,5.08
5,H10-O1-C2-C3 0°; O1-C2-C5-C6 176°; C2-C5-C6-C7 -75°,5.24